## Computed conformers (isolated molecules, atoms numbered as in the SMILES, hydrogens last, ±0.1 kcal/mol)

### NBCOc1ccccc1

conformer: shape | ΔE (kcal/mol)
1: H11-N1-B2-C3 180°; N1-B2-C3-O4 0°; B2-C3-O4-C5 -180°; C3-O4-C5-C6 180° | 0.00
2: H11-N1-B2-C3 179°; N1-B2-C3-O4 4°; B2-C3-O4-C5 78°; C3-O4-C5-C6 179° | 1.39
3: H11-N1-B2-C3 177°; N1-B2-C3-O4 163°; B2-C3-O4-C5 177°; C3-O4-C5-C6 1° | 3.78

### NC(=O)BC[N+](=O)[O-]

1: H9-N1-C2-O3 180°; N1-C2-B4-C5 -179°; C2-B4-C5-N6 -180°; B4-C5-N6-O7 90° | 0.00
2: H9-N1-C2-O3 0°; N1-C2-B4-C5 1°; C2-B4-C5-N6 180°; B4-C5-N6-O7 89° | 4.02

### NC(=O)BCc1ccc([N+](=O)[O-])cc1

1: H15-N1-C2-O3 -2°; N1-C2-B4-C5 -177°; C2-B4-C5-C6 91°; B4-C5-C6-C7 91°; C8-C9-N10-O11 -1° | 0.00
2: H15-N1-C2-O3 169°; N1-C2-B4-C5 -152°; C2-B4-C5-C6 -158°; B4-C5-C6-C7 -68°; C8-C9-N10-O11 0° | 1.89
3: H15-N1-C2-O3 -179°; N1-C2-B4-C5 -179°; C2-B4-C5-C6 178°; B4-C5-C6-C7 88°; C8-C9-N10-O11 -180° | 2.15

### NC(=O)BCc1cccs1

1: H11-N1-C2-O3 176°; N1-C2-B4-C5 -174°; C2-B4-C5-C6 -97°; B4-C5-C6-C7 72° | 0.00
2: H11-N1-C2-O3 178°; N1-C2-B4-C5 -84°; C2-B4-C5-C6 94°; B4-C5-C6-C7 -90° | 0.72
3: H11-N1-C2-O3 -1°; N1-C2-B4-C5 166°; C2-B4-C5-C6 180°; B4-C5-C6-C7 111° | 4.20

### NC(=O)CB[SiH3]

1: H7-N1-C2-O3 -1°; N1-C2-C4-B5 131°; C2-C4-B5-Si6 14° | 0.00
2: H7-N1-C2-O3 163°; N1-C2-C4-B5 64°; C2-C4-B5-Si6 150° | 1.23
3: H7-N1-C2-O3 -7°; N1-C2-C4-B5 112°; C2-C4-B5-Si6 -163° | 1.49
4: H7-N1-C2-O3 11°; N1-C2-C4-B5 -73°; C2-C4-B5-Si6 89° | 1.75
5: H7-N1-C2-O3 -11°; N1-C2-C4-B5 81°; C2-C4-B5-Si6 -122° | 2.11

### NCBC(N)=O

1: H7-N1-C2-B3 166°; N1-C2-B3-C4 158°; C2-B3-C4-N5 88°; B3-C4-N5-H12 178° | 0.00
2: H7-N1-C2-B3 166°; N1-C2-B3-C4 170°; C2-B3-C4-N5 -169°; B3-C4-N5-H12 180° | 0.97
3: H7-N1-C2-B3 -57°; N1-C2-B3-C4 180°; C2-B3-C4-N5 -180°; B3-C4-N5-H12 0° | 2.93